Bond strengths (computed, gas phase, 298.15 K, some bonds left out, ±0.02 eV)

OCC1CCN=N1:

bond: radicals formed; bond dissociation enthalpy (eV)
C-C: [CH2]O + [CH]1CCN=N1; 3.237
C-H: OC[C]1CCN=N1 + [H]; 3.654
C-H: OCC1C[CH]N=N1 + [H]; 3.709
C-O: [OH] + [CH2]C1CCN=N1; 4.152
C-H: O[CH]C1CCN=N1 + [H]; 4.182
C-H: OCC1[CH]CN=N1 + [H]; 4.291
O-H: [O]CC1CCN=N1 + [H]; 4.619

OOCC(F)F:

O-O: [OH] + [O]CC(F)F; 1.923
C-O: [O]O + [CH2]C(F)F; 3.016
O-H: [O]OCC(F)F + [H]; 3.774
C-H: OOC[C](F)F + [H]; 4.415
C-F: OOC[CH]F + [F]; 5.204

FC(F)(F)COCOCCl:

C-Cl: [CH2]OCOCC(F)(F)F + [Cl]; 3.615
C-O: [CH2]C(F)(F)F + [O]COCCl; 3.639
C-O: [O]COCC(F)(F)F + [CH2]Cl; 3.674
C-O: [CH2]OCC(F)(F)F + [O]CCl; 3.868
C-O: [O]CC(F)(F)F + [CH2]OCCl; 3.923
C-C: F[C](F)F + [CH2]OCOCCl; 4.123
C-H: FC(F)(F)[CH]OCOCCl + [H]; 4.229
C-H: FC(F)(F)COCO[CH]Cl + [H]; 4.237
C-H: FC(F)(F)CO[CH]OCCl + [H]; 4.310
C-F: [F] + F[C](F)COCOCCl; 5.506

CC(C)(C)c1nsnc1NN:

N-N: CC(C)(C)c1nsnc1[NH] + [NH2]; 2.368
N-H: CC(C)(C)c1nsnc1[N]N + [H]; 3.143
C-C: [CH3] + C[C](C)c1nsnc1NN; 3.261
N-H: CC(C)(C)c1nsnc1N[NH] + [H]; 3.562
C-N: CC(C)(C)c1[c]nsn1 + [NH]N; 3.727
C-H: [CH2]C(C)(C)c1nsnc1NN + [H]; 4.348
C-C: C[C](C)C + NNc1[c]nsn1; 4.381

CCc1ccnc(C(C)(C)C)c1:

C-C: CCc1ccnc([C](C)C)c1 + [CH3]; 3.303
C-C: [CH3] + [CH2]c1ccnc(C(C)(C)C)c1; 3.407
C-H: C[CH]c1ccnc(C(C)(C)C)c1 + [H]; 3.814
C-C: CCc1c[c]ncc1 + C[C](C)C; 4.158
C-H: [CH2]Cc1ccnc(C(C)(C)C)c1 + [H]; 4.415
C-C: [CH2]C + CC(C)(C)c1c[c]ccn1; 4.421
C-H: [CH2]C(C)(C)c1cc(CC)ccn1 + [H]; 4.433
C-H: CCc1c[c]nc(C(C)(C)C)c1 + [H]; 4.615
C-H: CCc1[c]c(C(C)(C)C)ncc1 + [H]; 4.839
C-H: CCc1[c]cnc(C(C)(C)C)c1 + [H]; 4.920

COC(Br)(CCN)OC:

C-Br: CO[C](CCN)OC + [Br]; 3.087
C-N: [CH2]CC(Br)(OC)OC + [NH2]; 3.735
C-C: CO[C](Br)OC + [CH2]CN; 3.815
C-O: C[O] + CO[C](Br)CCN; 3.889
C-H: COC(Br)(C[CH]N)OC + [H]; 3.944
C-H: [CH2]OC(Br)(CCN)OC + [H]; 4.301
N-H: COC(Br)(CC[NH])OC + [H]; 4.392

CON1CCC([N+](=O)[O-])C1:

N-O: C[O] + O=[N+]([O-])C1CC[N]C1; 2.302
C-O: [CH3] + [O]N1CCC([N+](=O)[O-])C1; 2.403
C-N: CON1C[CH]CC1 + O=[N+][O-]; 2.666
C-H: CON1[CH]C([N+](=O)[O-])CC1 + [H]; 4.097
C-H: CON1CC[C]([N+](=O)[O-])C1 + [H]; 4.108
C-H: CON1[CH]CC([N+](=O)[O-])C1 + [H]; 4.169
C-H: [CH2]ON1CCC([N+](=O)[O-])C1 + [H]; 4.197
C-H: CON1C[CH]C([N+](=O)[O-])C1 + [H]; 4.328